Calculated bond dissociation enthalpies (gas phase, 298.15 K, from a machine-learned potential, ±0.5 kcal/mol)

Clc1ccc(C2C3CC32)cc1

| bond | radicals formed | bond dissociation enthalpy (kcal/mol) |
| --- | --- | --- |
| C-H | Clc1[c]cc(C2C3CC32)cc1 + hydrogen atom ([H]) | 114.2 |
| C-H | Clc1ccc(C2[C]3CC32)cc1 + hydrogen atom ([H]) | 113.2 |
| C-H | Clc1c[c]c(C2C3CC32)cc1 + hydrogen atom ([H]) | 112.6 |
| C-C | Clc1cc[c]cc1 + [CH]1C2CC12 | 105.7 |
| C-H | Clc1ccc(C2C3[CH]C32)cc1 + hydrogen atom ([H]) | 101.1 |
| C-Cl | chlorine atom ([Cl]) + [c]1ccc(C2C3CC32)cc1 | 97.2 |
| C-H | Clc1ccc([C]2C3CC23)cc1 + hydrogen atom ([H]) | 92.6 |

CCN1CCC(CN)CC1=O

| bond | radicals formed | bond dissociation enthalpy (kcal/mol) |
| --- | --- | --- |
| C-H | [CH2]CN1CCC(CN)CC1=O + hydrogen atom ([H]) | 102.1 |
| C-H | CCN1C[CH]C(CN)CC1=O + hydrogen atom ([H]) | 100.2 |
| N-H | CCN1CCC(C[NH])CC1=O + hydrogen atom ([H]) | 99.8 |
| C-H | CCN1CC[C](CN)CC1=O + hydrogen atom ([H]) | 97.7 |
| C-H | CCN1CCC(CN)[CH]C1=O + hydrogen atom ([H]) | 94.2 |
| C-H | C[CH]N1CCC(CN)CC1=O + hydrogen atom ([H]) | 94.2 |
| C-N | ethyl radical ([CH2]C) + NCC1CC[N]C(=O)C1 | 92.8 |
| C-H | CCN1CCC([CH]N)CC1=O + hydrogen atom ([H]) | 92.4 |
| C-H | CCN1[CH]CC(CN)CC1=O + hydrogen atom ([H]) | 90.5 |
| C-N | [CH2]C1CCN(CC)C(=O)C1 + amino radical ([NH2]) | 86.3 |
| C-C | methyl radical ([CH3]) + [CH2]N1CCC(CN)CC1=O | 83.2 |
| C-C | CCN1CC[CH]CC1=O + [CH2]N | 82.1 |

CS(=O)(=O)c1ccc2cc(C=O)oc2c1

| bond | radicals formed | bond dissociation enthalpy (kcal/mol) |
| --- | --- | --- |
| C-H | CS(=O)(=O)c1ccc2[c]c(C=O)oc2c1 + hydrogen atom ([H]) | 121.4 |
| C-H | CS(=O)(=O)c1[c]c2oc(C=O)cc2cc1 + hydrogen atom ([H]) | 117.2 |
| C-H | CS(=O)(=O)c1[c]cc2cc(C=O)oc2c1 + hydrogen atom ([H]) | 115.0 |
| C-H | CS(=O)(=O)c1c[c]c2cc(C=O)oc2c1 + hydrogen atom ([H]) | 114.3 |
| C-C | CS(=O)(=O)c1ccc2c[c]oc2c1 + formyl radical ([CH]=O) | 104.5 |
| C-H | [CH2]S(=O)(=O)c1ccc2cc(C=O)oc2c1 + hydrogen atom ([H]) | 104.2 |
| C-H | CS(=O)(=O)c1ccc2cc([C]=O)oc2c1 + hydrogen atom ([H]) | 91.9 |
| C-S | C[S](=O)=O + O=Cc1cc2cc[c]cc2o1 | 82.7 |
| C-S | methyl radical ([CH3]) + O=Cc1cc2ccc([S](=O)=O)cc2o1 | 72.0 |

Cc1nnn(CN)n1

| bond | radicals formed | bond dissociation enthalpy (kcal/mol) |
| --- | --- | --- |
| C-C | methyl radical ([CH3]) + NCn1n[c]nn1 | 114.7 |
| N-H | Cc1nnn(C[NH])n1 + hydrogen atom ([H]) | 104.3 |
| C-N | CC1=N[N]N=N1 + [CH2]N | 94.5 |
| C-H | [CH2]c1nnn(CN)n1 + hydrogen atom ([H]) | 93.8 |
| C-H | Cc1nnn([CH]N)n1 + hydrogen atom ([H]) | 89.7 |
| C-N | [CH2]n1nnc(C)n1 + amino radical ([NH2]) | 84.2 |

O=C(NCO)c1ccccc1

| bond | radicals formed | bond dissociation enthalpy (kcal/mol) |
| --- | --- | --- |
| C-H | O=C(NCO)c1cc[c]cc1 + hydrogen atom ([H]) | 112.9 |
| C-H | O=C(NCO)c1c[c]ccc1 + hydrogen atom ([H]) | 112.9 |
| C-H | O=C(NCO)c1[c]cccc1 + hydrogen atom ([H]) | 111.2 |
| O-H | [O]CNC(=O)c1ccccc1 + hydrogen atom ([H]) | 108.1 |
| N-H | O=C([N]CO)c1ccccc1 + hydrogen atom ([H]) | 107.4 |
| C-C | O=[C]NCO + phenyl radical ([c]1ccccc1) | 102.7 |
| C-N | O=[C]c1ccccc1 + [NH]CO | 97.5 |
| C-N | [NH]C(=O)c1ccccc1 + [CH2]O | 96.8 |
| C-O | [CH2]NC(=O)c1ccccc1 + hydroxyl radical ([OH]) | 92.8 |
| C-H | O=C(N[CH]O)c1ccccc1 + hydrogen atom ([H]) | 92.7 |

COC(=O)c1c(Cl)cccc1NC(C)=O

| bond | radicals formed | bond dissociation enthalpy (kcal/mol) |
| --- | --- | --- |
| C-H | COC(=O)c1c(Cl)[c]ccc1NC(C)=O + hydrogen atom ([H]) | 115.0 |
| C-H | COC(=O)c1c(NC(C)=O)[c]ccc1Cl + hydrogen atom ([H]) | 113.4 |
| C-H | COC(=O)c1c(Cl)c[c]cc1NC(C)=O + hydrogen atom ([H]) | 112.8 |
| C-N | COC(=O)c1[c]cccc1Cl + CC([NH])=O | 112.2 |
| C-C | CO[C]=O + CC(=O)Nc1[c]c(Cl)ccc1 | 106.5 |
| N-H | COC(=O)c1c(Cl)cccc1[N]C(C)=O + hydrogen atom ([H]) | 99.8 |
| C-H | [CH2]OC(=O)c1c(Cl)cccc1NC(C)=O + hydrogen atom ([H]) | 99.6 |
| C-H | [CH2]C(=O)Nc1cccc(Cl)c1C(=O)OC + hydrogen atom ([H]) | 97.8 |
| C-O | methoxy radical (C[O]) + CC(=O)Nc1cccc(Cl)c1[C]=O | 96.5 |
| C-Cl | COC(=O)c1[c]cccc1NC(C)=O + chlorine atom ([Cl]) | 90.6 |
| C-C | COC(=O)c1c(Cl)cccc1N[C]=O + methyl radical ([CH3]) | 88.7 |
| C-O | methyl radical ([CH3]) + CC(=O)Nc1cccc(Cl)c1C([O])=O | 86.5 |
| C-N | COC(=O)c1c([NH])cccc1Cl + acetyl radical (C[C]=O) | 86.2 |

C=CCNC(=O)C(N)SC

| bond | radicals formed | bond dissociation enthalpy (kcal/mol) |
| --- | --- | --- |
| C-H | [CH]=CCNC(=O)C(N)SC + hydrogen atom ([H]) | 111.5 |
| N-H | C=CC[N]C(=O)C(N)SC + hydrogen atom ([H]) | 109.3 |
| C-H | C=[C]CNC(=O)C(N)SC + hydrogen atom ([H]) | 108.8 |
| N-H | C=CCNC(=O)C([NH])SC + hydrogen atom ([H]) | 102.1 |
| C-N | C=CC[NH] + CSC(N)[C]=O | 100.2 |
| C-H | [CH2]SC(N)C(=O)NCC=C + hydrogen atom ([H]) | 94.8 |
| C-C | vinyl radical ([CH]=C) + [CH2]NC(=O)C(N)SC | 94.8 |
| C-N | allyl radical ([CH2]C=C) + CSC(N)C([NH])=O | 82.4 |
| C-H | C=C[CH]NC(=O)C(N)SC + hydrogen atom ([H]) | 81.7 |
| C-C | C=CCN[C]=O + CS[CH]N | 80.3 |
| C-H | C=CCNC(=O)[C](N)SC + hydrogen atom ([H]) | 80.3 |
| C-N | C=CCNC(=O)[CH]SC + amino radical ([NH2]) | 77.6 |
| C-S | C=CCNC(=O)C(N)[S] + methyl radical ([CH3]) | 76.2 |
| C-S | C=CCNC(=O)[CH]N + C[S] | 62.5 |

COC(=O)CC(=O)c1cccc(OC)c1

| bond | radicals formed | bond dissociation enthalpy (kcal/mol) |
| --- | --- | --- |
| C-H | COC(=O)CC(=O)c1cc[c]c(OC)c1 + hydrogen atom ([H]) | 113.7 |
| C-H | COC(=O)CC(=O)c1[c]ccc(OC)c1 + hydrogen atom ([H]) | 113.1 |
| C-H | COC(=O)CC(=O)c1c[c]cc(OC)c1 + hydrogen atom ([H]) | 112.8 |
| C-H | COC(=O)CC(=O)c1[c]c(OC)ccc1 + hydrogen atom ([H]) | 111.8 |
| C-O | COC(=O)CC(=O)c1c[c]ccc1 + methoxy radical (C[O]) | 102.7 |
| C-O | methoxy radical (C[O]) + COc1cccc(C(=O)C[C]=O)c1 | 100.6 |
| C-H | [CH2]OC(=O)CC(=O)c1cccc(OC)c1 + hydrogen atom ([H]) | 99.8 |
| C-C | COC(=O)C[C]=O + COc1c[c]ccc1 | 99.5 |
| C-H | [CH2]Oc1cccc(C(=O)CC(=O)OC)c1 + hydrogen atom ([H]) | 98.1 |
| C-H | COC(=O)[CH]C(=O)c1cccc(OC)c1 + hydrogen atom ([H]) | 95.9 |
| C-O | methyl radical ([CH3]) + COc1cccc(C(=O)CC([O])=O)c1 | 88.8 |
| C-C | CO[C]=O + [CH2]C(=O)c1cccc(OC)c1 | 86.5 |
| C-C | [CH2]C(=O)OC + COc1cccc([C]=O)c1 | 79.0 |
| C-O | COC(=O)CC(=O)c1cccc([O])c1 + methyl radical ([CH3]) | 67.1 |